Bond lengths and angles, calculated (isolated molecules, atoms numbered as in the SMILES, hydrogens last)

C=C[C@@H](S/C=C/C(N)=O)C(F)(F)F

bond: length (Å)
C1=C2: 1.331
C2-C3: 1.493
C3-S4: 1.830
S4-C5: 1.734
C5=C6: 1.337
C6-C7: 1.484
C7-N8: 1.361
C7=O9: 1.218
C3-C10: 1.519
C10-F11: 1.335
C10-F12: 1.334
C10-F13: 1.336
C1-H14: 1.079
C1-H15: 1.082
C2-H16: 1.083
C3-H17: 1.090
C5-H18: 1.084
C6-H19: 1.082
N8-H20: 1.001
N8-H21: 1.003

angle: value (degrees)
C1-C2-C3: 122.7
C2-C3-S4: 111.6
C2-C3-C10: 111.5
S4-C3-C10: 107.7
C3-S4-C5: 98.5
S4-C5-C6: 124.0
C5-C6-C7: 118.3
C6-C7-N8: 114.6
C6-C7-O9: 123.2
N8-C7-O9: 122.2
C3-C10-F11: 110.3
C3-C10-F12: 111.9
C3-C10-F13: 111.9
F11-C10-F12: 107.5

O=C1OC[C@@H](B(O)O)[C@H]1C1CCC1

bond: length (Å)
O1=C2: 1.198
C2-O3: 1.353
O3-C4: 1.440
C4-C5: 1.526
C5-B6: 1.578
B6-O7: 1.367
B6-O8: 1.359
C5-C9: 1.543
C9-C10: 1.528
C10-C11: 1.544
C11-C12: 1.545
C12-C13: 1.544
C9-C2: 1.520
C13-C10: 1.550
C4-H14: 1.089
C4-H15: 1.086
C5-H16: 1.095
O7-H17: 0.957
O8-H18: 0.960
C9-H19: 1.090
C10-H20: 1.094
C11-H21: 1.089
C11-H22: 1.088
C12-H23: 1.089
C12-H24: 1.087
C13-H25: 1.091
C13-H26: 1.088

angle: value (degrees)
O1-C2-O3: 122.3
O1-C2-C9: 127.8
O3-C2-C9: 109.9
C2-O3-C4: 110.4
O3-C4-C5: 105.7
C4-C5-B6: 115.8
C4-C5-C9: 101.3
B6-C5-C9: 114.8
C5-B6-O7: 122.8
C5-B6-O8: 119.4
O7-B6-O8: 117.8
C5-C9-C10: 114.5
C5-C9-C2: 102.2
C10-C9-C2: 110.1

OCc1nnc(O)s1

bond: length (Å)
O1-C2: 1.403
C2-C3: 1.500
C3:N4: 1.293
N4:N5: 1.376
N5:C6: 1.291
C6-O7: 1.334
C6:S8: 1.730
S8:C3: 1.733
O1-H9: 0.965
C2-H10: 1.093
C2-H11: 1.093
O7-H12: 0.965

angle: value (degrees)
O1-C2-C3: 111.0
C2-C3-N4: 121.4
C2-C3-S8: 124.4
N4-C3-S8: 114.2
C3-N4-N5: 113.3
N4-N5-C6: 111.1
N5-C6-O7: 124.5
N5-C6-S8: 115.7
O7-C6-S8: 119.8
C6-S8-C3: 85.7

C[C@@H]1CN1C(N)=O

bond: length (Å)
C1-C2: 1.498
C2-C3: 1.479
C3-N4: 1.459
N4-C5: 1.416
C5-N6: 1.365
C5=O7: 1.211
N4-C2: 1.476
C1-H8: 1.089
C1-H9: 1.090
C1-H10: 1.088
C2-H11: 1.084
C3-H12: 1.080
C3-H13: 1.080
N6-H14: 1.003
N6-H15: 1.003

angle: value (degrees)
C1-C2-C3: 122.3
C1-C2-N4: 116.7
C3-C2-N4: 59.2
C2-C3-N4: 60.3
C3-N4-C5: 115.1
C3-N4-C2: 60.5
C5-N4-C2: 115.1
N4-C5-N6: 111.4
N4-C5-O7: 124.9
N6-C5-O7: 123.8